# Calculated deprotonation enthalpies (gas phase, 298.15 K, ±0.5 kcal/mol)

## C=CC(CF)OC(C)=O

ion formed            atom  deprotonation enthalpy (kcal/mol)
C=CC(CF)OC([CH2-])=O  C     365.7

## CC#CC1CCC1CN

ion formed        atom  deprotonation enthalpy (kcal/mol)
CC#CC1CCC1C[NH-]  N     392.4